Tautomeric equilibria, computed (gas phase, 298.15 K, ±0.3 kcal/mol)

{"tautomer_a": "CC(=O)C=CO", "tautomer_b": "C=C(O)CC=O", "delta_h_a_to_b_kcal_per_mol": 15.3, "delta_g_a_to_b_kcal_per_mol": 15.0}
{"tautomer_a": "C=C(O)C=CO", "tautomer_b": "C=C(O)CC=O", "delta_h_a_to_b_kcal_per_mol": -2.0, "delta_g_a_to_b_kcal_per_mol": -2.5}
{"tautomer_a": "CC(O)=CC=O", "tautomer_b": "C=C(O)CC=O", "delta_h_a_to_b_kcal_per_mol": 15.1, "delta_g_a_to_b_kcal_per_mol": 14.4}
{"tautomer_a": "CC(=O)CC=O", "tautomer_b": "C=C(O)CC=O", "delta_h_a_to_b_kcal_per_mol": 10.3, "delta_g_a_to_b_kcal_per_mol": 11.2}